One bond to hydrogen stretched or pressed: calculated positions (bohr) and forces (hartree/bohr, ±0.00018); atoms in the order of the SMILES, hydrogens last

molecule                       bond     relaxed length (bohr)  length (bohr)  force on H, away from its neighbour (hartree/bohr)  energy above the relaxed shape (hartree)
N#Cc1ccc(-c2ccc(Cl)cc2)cc1     C4–H16   2.040                  2.450          -0.0822                                             0.0205
COc1ccc(/C=N/CC2CCC2)cc1       C15–H32  2.043                  2.246          -0.0546                                             0.0061
C/C=C\C(=O)OCN                 C1–H9    2.044                  2.250          -0.0548                                             0.0062
C=C[C@H](O)S/C=C/P(C)C         C10–H21  2.060                  2.678          -0.0872                                             0.0365
Cc1ccc([C@H](C=O)c2ccccc2)cc1  C10–H24  2.043                  1.798          0.1295                                              0.0140

N#Cc1ccc(-c2ccc(Cl)cc2)cc1:

atom  x (bohr)  y (bohr)  z (bohr)  Fx (hartree/bohr)  Fy (hartree/bohr)  Fz (hartree/bohr)
N1    -1.353    -7.815    -7.764    0.0000             -0.0002            -0.0001
C2    -1.089    -6.276    -6.231    0.0000             0.0002             0.0003
C3    -0.761    -4.369    -4.334    -0.0026            -0.0009            -0.0041
C4    -2.191    -2.155    -4.429    -0.0497            0.0101             -0.0538
C5    -1.859    -0.315    -2.594    -0.0035            0.0017             -0.0032
C6    -0.111    -0.646    -0.642    0.0007             -0.0014            0.0001
C7    0.232     1.319     1.310     -0.0003            0.0011             -0.0001
C8    0.576     0.662     3.843     0.0001             -0.0006            -0.0001
C9    0.893     2.501     5.687     0.0000             -0.0005            0.0002
C10   0.872     5.029     4.989     0.0002             0.0007             0.0003
Cl11  1.272     7.332     7.274     -0.0001            -0.0002            -0.0002
C12   0.537     5.738     2.486     -0.0002            -0.0002            -0.0002
C13   0.213     3.879     0.663     0.0000             -0.0002            -0.0003
C14   1.305     -2.876    -0.570    0.0001             -0.0001            0.0001
C15   0.992     -4.726    -2.396    0.0002             0.0008             0.0009
H16   -3.832    -1.847    -6.222    0.0552             -0.0106            0.0600
H17   -2.999    1.379     -2.651    0.0003             -0.0002            0.0002
H18   0.553     -1.308    4.388     0.0000             0.0002             0.0001
H19   1.137     1.989     7.647     0.0000             0.0000             -0.0001
H20   0.544     7.713     1.977     0.0000             0.0001             0.0000
H21   -0.008    4.426     -1.294    0.0000             0.0000             0.0003
H22   2.695     -3.141    0.904     -0.0001            0.0000             0.0000
H23   2.107     -6.437    -2.343    -0.0004            0.0003             -0.0002

COc1ccc(/C=N/CC2CCC2)cc1:

atom  x (bohr)  y (bohr)  z (bohr)  Fx (hartree/bohr)  Fy (hartree/bohr)  Fz (hartree/bohr)
C1    4.332     5.643     9.047     0.0006             -0.0004            0.0001
O2    3.360     6.403     6.677     -0.0001            -0.0002            0.0000
C3    2.187     4.607     5.271     0.0008             0.0026             0.0000
C4    1.903     2.099     6.000     -0.0001            0.0001             0.0000
C5    0.650     0.431     4.392     -0.0004            -0.0007            -0.0006
C6    -0.315    1.220     2.081     0.0005             0.0007             0.0006
C7    -1.624    -0.594    0.450     -0.0002            0.0003             -0.0004
N8    -2.532    -0.001    -1.695    0.0000             -0.0002            0.0002
C9    -3.720    -2.002    -3.139    0.0001             0.0003             -0.0001
C10   -2.196    -2.541    -5.497    0.0001             0.0002             0.0000
C11   0.399     -3.841    -5.190    0.0002             -0.0002            0.0000
C12   -0.191    -5.384    -7.598    0.0004             0.0003             0.0001
C13   -3.016    -4.767    -7.198    0.0000             -0.0003            0.0005
C14   -0.007    3.755     1.372     0.0001             0.0012             -0.0006
C15   1.226     5.426     2.944     0.0059             0.0483             -0.0135
H16   5.781     4.190     8.827     -0.0003            0.0003             0.0000
H17   2.834     4.936     10.274    -0.0001            0.0000             0.0001
H18   5.166     7.319     9.880     0.0000             0.0000             -0.0001
H19   2.630     1.425     7.781     0.0000             0.0002             0.0000
H20   0.425     -1.522    4.958     0.0000             0.0001             0.0001
H21   -1.789    -2.523    1.194     0.0000             -0.0002            0.0001
H22   -3.902    -3.750    -2.030    -0.0001            -0.0002            0.0002
H23   -5.615    -1.377    -3.670    -0.0001            -0.0001            0.0000
H24   -1.999    -0.813    -6.604    0.0000             0.0000             0.0000
H25   0.409     -5.047    -3.515    -0.0001            0.0000             -0.0001
H26   2.079     -2.658    -5.172    -0.0002            -0.0001            -0.0001
H27   0.366     -7.361    -7.631    0.0000             -0.0001            -0.0002
H28   0.545     -4.451    -9.279    -0.0001            -0.0002            0.0002
H29   -3.946    -6.232    -6.084    0.0001             0.0002             -0.0001
H30   -4.163    -4.348    -8.850    -0.0003            0.0000             -0.0003
H31   -0.757    4.367     -0.425    -0.0001            0.0000             -0.0003
H32   1.503     7.581     2.376     -0.0066            -0.0523            0.0141

C/C=C\C(=O)OCN:

atom  x (bohr)  y (bohr)  z (bohr)  Fx (hartree/bohr)  Fy (hartree/bohr)  Fz (hartree/bohr)
C1    1.899     4.224     -0.410    -0.0333            -0.0222            -0.0276
C2    2.940     2.560     1.616     -0.0020            -0.0009            -0.0018
C3    2.446     0.138     2.160     0.0005             0.0001             0.0005
C4    0.708     -1.655    0.913     0.0001             0.0006             -0.0003
O5    0.571     -3.845    1.568     0.0000             -0.0006            0.0000
O6    -0.699    -0.691    -0.963    -0.0005            -0.0014            0.0002
C7    -2.389    -2.512    -2.169    -0.0002            -0.0003            0.0007
N8    -4.477    -3.290    -0.687    0.0004             -0.0004            0.0000
H9    0.372     3.189     -1.698    0.0372             0.0255             0.0311
H10   1.044     5.894     0.445     -0.0012            -0.0007            -0.0007
H11   3.442     4.899     -1.597    -0.0006            -0.0006            -0.0012
H12   4.326     3.462     2.829     0.0002             0.0002             0.0000
H13   3.437     -0.742    3.714     -0.0001            0.0001             -0.0001
H14   -3.027    -1.509    -3.837    -0.0002            0.0002             -0.0005
H15   -1.264    -4.144    -2.692    0.0000             -0.0001            0.0001
H16   -3.898    -4.252    0.854     -0.0002            0.0001             -0.0003
H17   -5.574    -1.825    -0.159    -0.0001            0.0003             0.0000

C=C[C@H](O)S/C=C/P(C)C:

atom  x (bohr)  y (bohr)  z (bohr)  Fx (hartree/bohr)  Fy (hartree/bohr)  Fz (hartree/bohr)
C1    -4.465    2.857     -4.356    0.0005             0.0001             0.0000
C2    -2.667    4.385     -3.485    -0.0006            0.0000             0.0001
C3    0.047     4.217     -4.233    0.0002             0.0000             0.0000
O4    0.340     2.386     -6.126    0.0000             -0.0002            -0.0002
S5    2.072     3.611     -1.492    -0.0001            -0.0001            0.0005
C6    0.802     0.734     -0.477    -0.0004            -0.0003            -0.0009
C7    1.529     -0.455    1.634     0.0017             -0.0007            0.0008
P8    0.143     -3.465    2.480     -0.0027            -0.0039            0.0020
C9    -0.702    -2.794    5.784     0.0001             -0.0001            0.0001
C10   3.049     -5.281    3.063     -0.0186            -0.0617            0.0294
H11   -4.039    1.393     -5.711    0.0000             0.0000             -0.0001
H12   -6.394    3.062     -3.726    -0.0002            0.0001             0.0001
H13   -3.095    5.851     -2.125    0.0001             -0.0001            -0.0001
H14   0.713     6.072     -4.861    0.0000             0.0000             -0.0001
H15   2.119     2.150     -6.394    0.0000             0.0001             0.0000
H16   -0.623    -0.073    -1.709    0.0003             0.0002             0.0002
H17   2.961     0.385     2.847     0.0001             0.0003             0.0002
H18   -1.277    -4.547    6.701     0.0003             0.0003             -0.0003
H19   -2.290    -1.488    5.836     -0.0001            0.0003             -0.0001
H20   0.876     -1.979    6.834     -0.0001            -0.0001            -0.0001
H21   2.410     -7.629    4.180     0.0214             0.0763             -0.0363
H22   4.347     -4.278    4.314     -0.0009            -0.0049            0.0029
H23   3.995     -5.657    1.275     -0.0009            -0.0054            0.0018

Cc1ccc([C@H](C=O)c2ccccc2)cc1:

atom  x (bohr)  y (bohr)  z (bohr)  Fx (hartree/bohr)  Fy (hartree/bohr)  Fz (hartree/bohr)
C1    -3.204    -7.285    3.979     0.0001             -0.0001            0.0005
C2    -2.357    -4.693    3.190     0.0003             0.0001             0.0002
C3    -2.900    -3.769    0.781     -0.0001            0.0002             -0.0001
C4    -2.073    -1.397    0.022     0.0004             -0.0003            0.0002
C5    -0.679    0.130     1.661     0.0001             -0.0005            -0.0001
C6    0.139     2.753     0.889     0.0004             0.0003             -0.0002
C7    -2.216    4.380     0.710     0.0004             -0.0006            0.0000
O8    -2.592    6.234     1.976     -0.0002            0.0006             0.0003
C9    1.598     2.853     -1.585    0.0000             0.0024             -0.0017
C10   3.061     0.812     -2.385    -0.0024            0.1048             -0.0681
C11   4.466     0.961     -4.600    -0.0005            0.0017             -0.0005
C12   4.415     3.147     -6.058    0.0010             -0.0007            -0.0009
C13   2.966     5.190     -5.276    -0.0008            0.0004             0.0007
C14   1.574     5.048     -3.049    0.0002             -0.0005            0.0000
C15   -0.148    -0.781    4.071     0.0000             0.0002             0.0000
C16   -0.967    -3.163    4.820     -0.0003            -0.0004            0.0000
H17   -1.837    -8.714    3.399     0.0001             0.0000             -0.0002
H18   -5.011    -7.765    3.122     -0.0001            -0.0001            0.0000
H19   -3.405    -7.407    6.023     0.0000             0.0000             -0.0002
H20   -3.984    -4.920    -0.516    0.0000             -0.0001            -0.0001
H21   -2.488    -0.742    -1.870    -0.0001            0.0001             -0.0004
H22   1.296     3.568     2.391     -0.0001            0.0000             -0.0001
H23   -3.627    3.724     -0.684    -0.0002            0.0000             -0.0002
H24   3.096     -0.696    -1.406    0.0024             -0.1087            0.0704
H25   5.598     -0.636    -5.188    -0.0003            0.0002             0.0002
H26   5.497     3.255     -7.787    -0.0002            0.0002             0.0002
H27   2.912     6.900     -6.393    0.0002             0.0000             0.0000
H28   0.481     6.667     -2.447    -0.0003            0.0005             0.0001
H29   0.913     0.385     5.374     0.0001             0.0001             0.0002
H30   -0.525    -3.835    6.701     -0.0001            0.0001             -0.0001